Heats of reaction (calculated, gas phase, 298.15 K, ±3 kJ/mol):

| reaction | type | heat of reaction (kJ/mol) | Gibbs energy of reaction (kJ/mol) | log10 K |
| --- | --- | --- | --- | --- |
| NC(=O)c1csc(C(=O)O)n1 + CN -> CNC(=O)c1nc(C(N)=O)cs1 + O | condensation of the acid with methylamine | -48 | -47 | 8.3 |